Calculated forces (±0.2 kcal/mol/Å), one bond to hydrogen stretched or pressed. Atoms in the order of the SMILES, hydrogens last

| molecule | bond | relaxed length (Å) | length (Å) | force on H, away from its neighbour (kcal/mol/Å) | energy above the relaxed shape (kcal/mol) |
| --- | --- | --- | --- | --- | --- |
| Cc1ccc(CC=C=CC(F)F)cc1 | C6–H20 | 1.089 | 1.002 | 85.9 | 3.5 |
| CC[C@@H]1C[C@@H]1c1cccs1 | C3–H16 | 1.083 | 0.953 | 150.6 | 8.6 |
| CP(C)/C(=C\C(F)(F)F)C1CC1 | C3–H18 | 1.089 | 0.958 | 149.1 | 8.6 |
| C=C/C=C/[C@@H](OC=C)[S@@](C)=O | C10–H22 | 1.086 | 1.304 | -93.5 | 12.5 |
| O=C\C=C/C=C/C=C\C=O | C2–H11 | 1.102 | 1.211 | -55.8 | 3.4 |
| C=CC/C=C\O[C@@H](C=C)c1ccc(N)cc1 | N14–H31 | 1.007 | 1.209 | -114.4 | 14.3 |